# Geometry and vibrations, calculated (gas phase, Å, at the energy minimum)

## CN(C)C[C@H](N)CC=O, C6H14N2O

Vibrational wavenumbers, cm⁻¹: 54, 77, 120, 132, 167, 225, 252, 267, 294, 369, 380, 406, 438, 479, 512, 703, 747, 856, 887, 916, 950, 984, 1027, 1068, 1080, 1103, 1124, 1165, 1176, 1217, 1254, 1273, 1306, 1318, 1331, 1387, 1404, 1421, 1435, 1443, 1455, 1469, 1491, 1495, 1505, 1510, 1518, 1640, 1777, 2920, 2928, 2938, 2944, 2993, 3018, 3062, 3067, 3079, 3087, 3127, 3133, 3499, 3591
Zero-point energy: 538.3 kJ/mol
Entropy at 298.15 K (vibrations below 60 cm^-1 counted as 60): 421.9 J/(mol K)
Rotational constants (GHz): 3.803, 0.740, 0.717

23
C6H14N2O
C -0.706 2.191 -1.661
N -0.808 1.252 -0.559
C -2.138 0.669 -0.527
C 0.220 0.229 -0.675
C 0.390 -0.577 0.603
N 0.741 0.339 1.681
C 1.503 -1.593 0.422
C 1.674 -2.516 1.594
O 0.971 -2.511 2.577
H 0.277 2.659 -1.655
H -0.855 1.707 -2.639
H -1.459 2.969 -1.550
H -2.256 0.031 0.345
H -2.879 1.465 -0.465
H -2.348 0.070 -1.428
H 0.009 -0.454 -1.516
H 1.167 0.732 -0.882
H -0.533 -1.133 0.807
H 0.116 1.135 1.641
H 0.619 -0.119 2.574
H 1.331 -2.222 -0.459
H 2.457 -1.083 0.261
H 2.505 -3.240 1.513

## CN(C)C[C@H](N)CS, C5H14N2S

Vibrational wavenumbers, cm⁻¹: 46, 90, 110, 164, 206, 208, 256, 266, 313, 357, 394, 406, 416, 476, 530, 736, 792, 861, 874, 900, 961, 1038, 1065, 1073, 1094, 1121, 1133, 1174, 1192, 1244, 1269, 1282, 1308, 1324, 1374, 1384, 1439, 1447, 1469, 1477, 1494, 1495, 1506, 1510, 1518, 1639, 2703, 2944, 2948, 2967, 2972, 3062, 3065, 3078, 3085, 3118, 3126, 3129, 3494, 3590
Zero-point energy: 512.7 kJ/mol
Entropy at 298.15 K (vibrations below 60 cm^-1 counted as 60): 418.6 J/(mol K)
Rotational constants (GHz): 2.589, 0.854, 0.754

22
C5H14N2S
C 1.025 1.084 1.469
N 0.598 1.238 0.089
C 0.151 2.601 -0.134
C -0.470 0.303 -0.249
C 0.024 -1.132 -0.341
N 1.089 -1.175 -1.335
C -1.087 -2.070 -0.799
S -2.453 -2.270 0.377
H 1.434 0.089 1.634
H 1.807 1.809 1.686
H 0.198 1.241 2.179
H -0.702 2.870 0.508
H 0.966 3.292 0.074
H -0.150 2.723 -1.173
H -0.851 0.582 -1.234
H -1.301 0.363 0.469
H 0.349 -1.465 0.653
H 1.709 -0.389 -1.179
H 1.629 -2.026 -1.256
H -0.672 -3.050 -1.030
H -1.535 -1.686 -1.715
H -1.759 -2.934 1.308

## CN(C)C[C@H](N)C[N+](=O)[O-], C5H13N3O2

Vibrational wavenumbers, cm⁻¹: 31, 51, 73, 104, 162, 185, 252, 258, 277, 322, 366, 401, 433, 471, 493, 516, 649, 760, 848, 870, 881, 935, 961, 1027, 1069, 1076, 1118, 1124, 1154, 1160, 1197, 1212, 1295, 1305, 1312, 1322, 1371, 1398, 1421, 1438, 1450, 1473, 1477, 1496, 1497, 1508, 1512, 1520, 1604, 1663, 2948, 2952, 2960, 3047, 3079, 3083, 3091, 3105, 3126, 3129, 3178, 3500, 3590
Zero-point energy: 522.1 kJ/mol
Entropy at 298.15 K (vibrations below 60 cm^-1 counted as 60): 441.4 J/(mol K)
Rotational constants (GHz): 2.467, 0.677, 0.631

23
C5H13N3O2
C 2.321 -0.950 1.132
N 1.313 -0.517 0.179
C 1.952 0.146 -0.947
C 0.357 0.360 0.833
C -0.873 0.657 -0.016
N -1.802 1.434 0.786
C -1.440 -0.660 -0.547
N -2.668 -0.374 -1.335
O -3.739 -0.763 -0.894
O -2.525 0.272 -2.364
H 3.022 -1.623 0.642
H 2.889 -0.105 1.550
H 1.845 -1.484 1.952
H 1.217 0.408 -1.706
H 2.476 1.064 -0.642
H 2.675 -0.530 -1.399
H 0.024 -0.132 1.751
H 0.807 1.321 1.126
H -0.599 1.271 -0.872
H -2.231 0.864 1.504
H -2.548 1.816 0.219
H -1.735 -1.325 0.259
H -0.739 -1.152 -1.214